## Electron affinities of radicals, computed (gas phase, 298.15 K, ±3 kJ/mol)

radical                          anion                             electron affinity (kJ/mol)
[CH2]C(=O)c1nc(Cc2ccccc2)c[nH]1  [CH2-]C(=O)c1nc(Cc2ccccc2)c[nH]1  217.6
CC(=O)C1=NC(Cc2ccccc2)=C[N]1     CC(=O)c1nc(Cc2ccccc2)c[n-]1       308.5